## Conformers of CC(C)[C@@]1(OC(F)(F)F)[C@@H](C#N)[C@H]1Cl, calculated (isolated molecules, atoms numbered as in the SMILES, hydrogens last, machine-learned potential, ±0.1 kcal/mol)

conformer: shape, ΔE (kcal/mol)
1: C1-C2-C4-O5 67°; C2-C4-O5-C6 -117°; C4-O5-C6-F7 42°, 0.00
2: C1-C2-C4-O5 -51°; C2-C4-O5-C6 -77°; C4-O5-C6-F7 -147°, 0.96
3: C1-C2-C4-O5 -76°; C2-C4-O5-C6 74°; C4-O5-C6-F7 149°, 0.99